# Enthalpies of homolysis (calculated, isolated molecules, 298.15 K, some bonds left out, ±0.7 kcal/mol)

## COC(=O)C(O)Cc1ccc(N(C)C)cc1

bond,radicals formed,enthalpy of homolysis (kcal/mol)
C-H,COC(=O)C(O)Cc1[c]cc(N(C)C)cc1 + [H],110.7
C-H,COC(=O)C(O)Cc1c[c]c(N(C)C)cc1 + [H],109.7
O-H,COC(=O)C([O])Cc1ccc(N(C)C)cc1 + [H],108.3
C-C,[CH2]C(O)C(=O)OC + CN(C)c1cc[c]cc1,104.7
C-O,C[O] + CN(C)c1ccc(CC(O)[C]=O)cc1,100.5
C-H,[CH2]OC(=O)C(O)Cc1ccc(N(C)C)cc1 + [H],98.5
C-N,COC(=O)C(O)Cc1cc[c]cc1 + C[N]C,93.1
C-O,COC(=O)[CH]Cc1ccc(N(C)C)cc1 + [OH],89.5
C-C,CO[C]=O + CN(C)c1ccc(C[CH]O)cc1,89.4
C-H,[CH2]N(C)c1ccc(CC(O)C(=O)OC)cc1 + [H],88.6
C-H,COC(=O)C(O)[CH]c1ccc(N(C)C)cc1 + [H],88.0
C-H,COC(=O)[C](O)Cc1ccc(N(C)C)cc1 + [H],82.6
C-N,C[N]c1ccc(CC(O)C(=O)OC)cc1 + [CH3],67.8
C-C,COC(=O)[CH]O + [CH2]c1ccc(N(C)C)cc1,62.6

## COC(=O)C(OC1CCCC1(NN)C(=O)O)c1cnc(C)cn1

bond,radicals formed,enthalpy of homolysis (kcal/mol)
C-O,COC(=O)C(OC1CCCC1([C]=O)NN)c1cnc(C)cn1 + [OH],112.5
C-H,COC(=O)C(OC1CCCC1(NN)C(=O)O)c1cnc(C)[c]n1 + [H],107.6
C-H,COC(=O)C(OC1CCCC1(NN)C(=O)O)c1[c]nc(C)cn1 + [H],107.1
C-O,C[O] + Cc1cnc(C([C]=O)OC2CCCC2(NN)C(=O)O)cn1,102.5
C-C,COC(=O)C(OC1CCCC1(NN)C(=O)O)c1cn[c]cn1 + [CH3],101.5
C-H,[CH2]OC(=O)C(OC1CCCC1(NN)C(=O)O)c1cnc(C)cn1 + [H],100.2
C-H,COC(=O)C(O[C]1CCCC1(NN)C(=O)O)c1cnc(C)cn1 + [H],100.1
C-H,COC(=O)C(OC1CC[CH]C1(NN)C(=O)O)c1cnc(C)cn1 + [H],98.5
C-H,COC(=O)C(OC1[CH]CCC1(NN)C(=O)O)c1cnc(C)cn1 + [H],97.7
C-H,COC(=O)C(OC1C[CH]CC1(NN)C(=O)O)c1cnc(C)cn1 + [H],97.7
C-O,COC(=O)C([O])c1cnc(C)cn1 + NNC1(C(=O)O)[CH]CCC1,92.5
C-H,[CH2]c1cnc(C(OC2CCCC2(NN)C(=O)O)C(=O)OC)cn1 + [H],90.8
C-C,COC(=O)[CH]OC1CCCC1(NN)C(=O)O + Cc1cn[c]cn1,90.3
C-O,[CH3] + Cc1cnc(C(OC2CCCC2(NN)C(=O)O)C([O])=O)cn1,89.9
C-C,COC(=O)C(OC1CCC[C]1NN)c1cnc(C)cn1 + O=[C]O,88.5
N-H,COC(=O)C(OC1CCCC1([N]N)C(=O)O)c1cnc(C)cn1 + [H],85.4
C-H,COC(=O)[C](OC1CCCC1(NN)C(=O)O)c1cnc(C)cn1 + [H],84.2
N-H,COC(=O)C(OC1CCCC1(N[NH])C(=O)O)c1cnc(C)cn1 + [H],82.9
C-C,CO[C]=O + Cc1cnc([CH]OC2CCCC2(NN)C(=O)O)cn1,78.2
C-O,COC(=O)[CH]c1cnc(C)cn1 + NNC1(C(=O)O)CCCC1[O],73.3
N-N,COC(=O)C(OC1CCCC1([NH])C(=O)O)c1cnc(C)cn1 + [NH2],69.3
C-N,COC(=O)C(OC1CCC[C]1C(=O)O)c1cnc(C)cn1 + [NH]N,64.2

## COC(=O)C(Oc1csc(NN)c1)C(F)(F)C(N)=O

bond,radicals formed,enthalpy of homolysis (kcal/mol)
C-H,COC(=O)C(Oc1[c]c(NN)sc1)C(F)(F)C(N)=O + [H],117.9
N-H,COC(=O)C(Oc1csc(NN)c1)C(F)(F)C([NH])=O + [H],115.5
C-H,COC(=O)C(Oc1[c]sc(NN)c1)C(F)(F)C(N)=O + [H],112.4
C-F,COC(=O)C(Oc1csc(NN)c1)[C](F)C(N)=O + [F],110.5
C-N,COC(=O)C(Oc1csc(NN)c1)C(F)(F)[C]=O + [NH2],104.0
C-O,COC(=O)C([O])C(F)(F)C(N)=O + NNc1c[c]cs1,101.6
C-O,C[O] + NNc1cc(OC([C]=O)C(F)(F)C(N)=O)cs1,100.3
C-H,[CH2]OC(=O)C(Oc1csc(NN)c1)C(F)(F)C(N)=O + [H],100.2
C-H,COC(=O)[C](Oc1csc(NN)c1)C(F)(F)C(N)=O + [H],90.9
C-O,[CH3] + NNc1cc(OC(C([O])=O)C(F)(F)C(N)=O)cs1,89.4
C-C,COC(=O)C(Oc1csc(NN)c1)[C](F)F + N[C]=O,87.4
C-N,COC(=O)C(Oc1c[c]sc1)C(F)(F)C(N)=O + [NH]N,85.3
C-C,CO[C]=O + NNc1cc(O[CH]C(F)(F)C(N)=O)cs1,85.0
N-H,COC(=O)C(Oc1csc(N[NH])c1)C(F)(F)C(N)=O + [H],80.7
C-C,COC(=O)[CH]Oc1csc(NN)c1 + NC(=O)[C](F)F,78.8
N-H,COC(=O)C(Oc1csc([N]N)c1)C(F)(F)C(N)=O + [H],72.5
C-O,COC(=O)[CH]C(F)(F)C(N)=O + NNc1cc([O])cs1,50.7
N-N,COC(=O)C(Oc1csc([NH])c1)C(F)(F)C(N)=O + [NH2],45.0